Computed reaction enthalpies from bond strengths (gas phase, 298.15 K, bond dissociation enthalpies in kcal/mol, ±0.5 kcal/mol):

NC(CBr)Cc1ccccc1 + O → NO + BrCCCc1ccccc1: ΔH 42.6 kcal/mol
  broken: N-C in NC(CBr)Cc1ccccc1 84.0, O-H in O 118.6
  formed: N-O in NO 63.6, C-H in BrCCCc1ccccc1 96.4

CC=C=CC(C)C + ClCl → Cl + CC=C=CC(C)(C)Cl: ΔH -32.8 kcal/mol
  broken: H-C in CC=C=CC(C)C 84.2, Cl-Cl in ClCl 57.8
  formed: H-Cl in Cl 103.0, C-Cl in CC=C=CC(C)(C)Cl 71.8

CC(C)(C)c1nc(S)cc(CN)n1 + C → CN + Cc1cc(S)nc(C(C)(C)C)n1: ΔH 4.3 kcal/mol
  broken: N-C in CC(C)(C)c1nc(S)cc(CN)n1 76.1, C-H in C 104.7
  formed: N-C in CN 84.2, C-H in Cc1cc(S)nc(C(C)(C)C)n1 92.3